Enthalpies of isomers, computed (isolated molecules, 298.15 K)

C11H11F3N2O3S2 (±4 kJ/mol):

isomer: ΔH relative to the lowest isomer listed (kJ/mol)
- CS[C@H]1CO[C@@H](OC(=O)c2cc(C(F)(F)F)ncn2)SC1: 0.0
- N#COc1sc(O[C@H](N)[C@@H]2CCCS2)cc1OC(F)(F)F: 161.3

C6H9NO4 (±0.9 kJ/mol):

- COC(=O)[C@H]1CC[C@@H]1[N+](=O)[O-]: 0.0
- COC(=O)[C@H]1CC[C@H]1[N+](=O)[O-]: 6.0